# Calculated reaction energies (gas phase, 298.15 K, from a machine-learned potential, ±0.03 eV)

{"reaction": "CC#CCSC(C)=O + methane (C) → CC#CC + CSC(C)=O", "reaction_enthalpy_ev": 0.017}
{"reaction": "CC#CCSC(C)=O + chlorine (ClCl) → CC#CC(Cl)SC(C)=O + hydrogen chloride (Cl)", "reaction_enthalpy_ev": -1.072}
{"reaction": "CC#CCSC(C)=O + chlorine (ClCl) → CC#CCSC(=O)CCl + hydrogen chloride (Cl)", "reaction_enthalpy_ev": -0.988}
{"reaction": "CC#CCSC(C)=O + methane (C) → C#CCSC(C)=O + ethane (CC)", "reaction_enthalpy_ev": 0.319}